Relaxed molecules: computed positions (pm); atoms in the order of the SMILES, hydrogens last

17
C4H9N3O
N 81.8 259.3 -139.6
C -29.0 258.8 -65.0
N -77.6 162.3 7.4
C -9.0 41.7 11.4
O 96.9 17.6 -46.5
C -77.3 -61.8 96.9
C -3.5 -194.0 103.0
N -5.5 -259.7 -27.6
H 107.1 341.4 -191.0
H 137.6 175.0 -141.3
H -84.7 351.9 -66.2
H -89.3 -18.4 196.3
H -177.8 -76.1 56.9
H -54.7 -258.8 174.2
H 97.7 -176.7 141.0
H 55.7 -208.9 -90.0
H 31.5 -353.4 -19.9

Bonds of each atom but hydrogen, with their lengths:
N1: C2 133.6, H9 100.1, H10 101.1
C2: N1 133.6, N3 130.1, H11 108.5
N3: C2 130.1, C4 138.8
C4: N3 138.8, O5 123.1, C6 150.6
O5: C4 123.1
C6: C4 150.6, C7 151.5, H12 109.1, H13 109.1
C7: C6 151.5, N8 146.2, H14 109.0, H15 109.5
N8: C7 146.2, H16 101.1, H17 101.0

Double bonds: C2=N3, C4=O5

SMILES: N/C=N\C(=O)CCN


31
C16H13NS
C -421.6 157.4 -128.1
C -285.0 159.8 -66.1
C -267.1 199.7 66.7
C -141.7 199.9 125.1
C -28.6 159.7 52.8
C 105.3 160.9 114.8
S 134.3 222.6 263.5
C 219.5 99.1 37.1
C 208.0 -51.4 27.1
C 182.9 -127.8 141.2
C 175.1 -265.9 133.6
C 192.5 -329.8 10.7
C 184.7 -472.7 2.4
N 178.4 -588.2 -4.3
C 218.2 -254.6 -104.0
C 225.6 -116.3 -94.9
C -46.8 119.2 -80.0
C -172.8 119.8 -138.2
H -416.1 172.6 -235.6
H -485.3 234.8 -85.4
H -470.0 61.3 -110.5
H -352.8 231.5 124.6
H -129.2 231.4 227.7
H 223.8 141.8 -63.3
H 312.1 125.2 88.0
H 169.4 -78.5 236.5
H 155.7 -324.8 222.1
H 231.9 -304.5 -198.8
H 245.7 -58.2 -184.0
H 37.3 87.0 -139.6
H -183.9 89.0 -241.3

Bonds of each atom but hydrogen, with their lengths:
C1: C2 150.0, H19 108.7, H20 109.0, H21 109.0
C2: C1 150.0, C3 139.8, C18 139.2
C3: C2 139.8, C4 138.3, H22 108.2
C4: C3 138.3, C5 140.1, H23 108.1
C5: C4 140.1, C6 147.6, C17 140.0
C6: C5 147.6, S7 163.6, C8 151.3
S7: C6 163.6
C8: C6 151.3, C9 151.3, H24 109.2, H25 108.8
C9: C8 151.3, C10 139.6, C16 139.3
C10: C9 139.6, C11 138.5, H26 108.1
C11: C10 138.5, C12 139.6, H27 108.1
C12: C11 139.6, C13 143.4, C15 139.5
C13: C12 143.4, N14 115.9
N14: C13 115.9
C15: C12 139.5, C16 138.8, H28 108.0
C16: C9 139.3, C15 138.8, H29 108.3
C17: C5 140.0, C18 138.8, H30 108.0
C18: C2 139.2, C17 138.8, H31 108.2

Double bond: C6=S7
Triple bond: C13#N14
Aromatic bonds: C2:C3, C2:C18, C3:C4, C4:C5, C5:C17, C9:C10, C9:C16, C10:C11, C11:C12, C12:C15, C15:C16, C17:C18

SMILES: Cc1ccc(C(=S)Cc2ccc(C#N)cc2)cc1